Computed bonds broken and formed (gas phase, 298.15 K, bond dissociation enthalpies in kJ/mol, ±2 kJ/mol)

COC(=O)C1C=CCC1 + water (O) -> COC(=O)O + C1=CCCC1: ΔH 1.7 kJ/mol
  broken: C-C in COC(=O)C1C=CCC1 325.8, O-H in water (O) 496.4
  formed: C-O in COC(=O)O 468.3, C-H in C1=CCCC1 352.2